# Conformers of C#CC[C@@H]1CCC=C1CCl, calculated (gas phase, atoms numbered as in the SMILES, hydrogens last, ±0.1 kcal/mol)

conformer: shape, ΔE (kcal/mol)
1: C2-C3-C4-C5 62°; C7-C8-C9-Cl10 119°, 0.00
2: C2-C3-C4-C5 58°; C7-C8-C9-Cl10 125°, 0.75
3: C2-C3-C4-C5 -61°; C7-C8-C9-Cl10 118°, 0.82
4: C2-C3-C4-C5 -178°; C7-C8-C9-Cl10 119°, 1.28
5: C2-C3-C4-C5 -62°; C7-C8-C9-Cl10 -107°, 1.73